**Reaction thermochemistry, calculated (gas phase, 298.15 K, from a machine-learned potential, ±0.04 eV)**

reaction: type; ΔH (eV); ΔG (eV)
ClCOc1ccc(C2COCO2)cc1 + hydrogen chloride, Cl → COc1ccc(C2COCO2)cc1 + chlorine, ClCl: reverse of the chlorination of a saturated carbon; 1.308; 1.273
COc1ccc(C2(Cl)COCO2)cc1 + hydrogen chloride, Cl → COc1ccc(C2COCO2)cc1 + chlorine, ClCl: reverse of the chlorination of a saturated carbon; 1.434; 1.402
COc1ccc(C2COCO2)cc1[N+](=O)[O-] + water, O → COc1ccc(C2COCO2)cc1 + nitric acid, O[N+](=O)[O-]: reverse of the nitration of the aromatic ring with nitric acid; 1.074; 1.015
COc1ccc(C2COCO2)c(Cl)c1 + hydrogen chloride, Cl → COc1ccc(C2COCO2)cc1 + chlorine, ClCl: reverse of the chlorination of the aromatic ring; 1.298; 1.260
COc1ccc(C2COCO2)c([N+](=O)[O-])c1 + water, O → COc1ccc(C2COCO2)cc1 + nitric acid, O[N+](=O)[O-]: reverse of the nitration of the aromatic ring with nitric acid; 1.296; 1.199
COc1ccc(C2COCO2)cc1Cl + hydrogen chloride, Cl → COc1ccc(C2COCO2)cc1 + chlorine, ClCl: reverse of the chlorination of the aromatic ring; 1.200; 1.172
CS(=O)(=O)CCc1cc(C(F)(F)F)ccc1Cl + hydrogen chloride, Cl → CS(=O)(=O)CCc1cccc(C(F)(F)F)c1 + chlorine, ClCl: reverse of the chlorination of the aromatic ring; 1.272; 1.243
CS(=O)(=O)CCc1cc(C(F)(F)F)ccc1[N+](=O)[O-] + water, O → CS(=O)(=O)CCc1cccc(C(F)(F)F)c1 + nitric acid, O[N+](=O)[O-]: reverse of the nitration of the aromatic ring with nitric acid; 1.113; 1.044
CCc1cccc(C(F)(F)F)c1 + dimethyl sulfone, CS(C)(=O)=O → CS(=O)(=O)CCc1cccc(C(F)(F)F)c1 + methane, C: reverse of the exchange of groups with methane; -0.157; -0.027
CS(=O)(=O)CCc1cc([N+](=O)[O-])cc(C(F)(F)F)c1 + water, O → CS(=O)(=O)CCc1cccc(C(F)(F)F)c1 + nitric acid, O[N+](=O)[O-]: reverse of the nitration of the aromatic ring with nitric acid; 1.206; 1.137
CS(=O)(=O)CCc1cc(Cl)cc(C(F)(F)F)c1 + hydrogen chloride, Cl → CS(=O)(=O)CCc1cccc(C(F)(F)F)c1 + chlorine, ClCl: reverse of the chlorination of the aromatic ring; 1.221; 1.194
O=S(=O)(CCl)CCc1cccc(C(F)(F)F)c1 + hydrogen chloride, Cl → CS(=O)(=O)CCc1cccc(C(F)(F)F)c1 + chlorine, ClCl: reverse of the chlorination of a saturated carbon; 1.025; 0.981
CS(=O)(=O)C(Cl)Cc1cccc(C(F)(F)F)c1 + hydrogen chloride, Cl → CS(=O)(=O)CCc1cccc(C(F)(F)F)c1 + chlorine, ClCl: reverse of the chlorination of a saturated carbon; 1.116; 1.103
CCS(C)(=O)=O + Cc1cccc(C(F)(F)F)c1 → CS(=O)(=O)CCc1cccc(C(F)(F)F)c1 + methane, C: reverse of the exchange of groups with methane; -0.125; 0.051
COC1(C)COC(Cl)SC1 + hydrogen chloride, Cl → COC1(C)COCSC1 + chlorine, ClCl: reverse of the chlorination of a saturated carbon; 1.291; 1.251
COC1(C)CSCOC1Cl + hydrogen chloride, Cl → COC1(C)COCSC1 + chlorine, ClCl: reverse of the chlorination of a saturated carbon; 1.327; 1.273
COC1(C)COCS(=O)C1 + water, O → COC1(C)COCSC1 + hydrogen peroxide, OO: reverse of the oxidation of the sulfur atom with hydrogen peroxide; 2.126; 2.071